**Computed heats of reaction (gas phase, 298.15 K, ±0.03 eV)**

reaction: reaction enthalpy (eV); ΔG (eV); log10 K
OC(O)C1CC(Br)CO1 ⇌ O=CC1CC(Br)CO1 + water, O: 0.441; -0.066; 1.1
formaldehyde, C=O + CC1CC(Br)CO1 ⇌ O=CC1CC(Br)CO1 + methane, C: -0.350; -0.297; 5.0
N#CC(O)C1CC(Br)CO1 ⇌ O=CC1CC(Br)CO1 + hydrogen cyanide, C#N: 0.717; 0.222; -3.8
O=CC1CC=CO1 + hydrogen bromide, Br ⇌ O=CC1CC(Br)CO1: -0.577; -0.099; 1.7
CN=CC1CC(Br)CO1 + water, O ⇌ O=CC1CC(Br)CO1 + methylamine, CN: 0.233; 0.181; -3.1
NC1COC(C=O)C1 + hydrogen bromide, Br ⇌ O=CC1CC(Br)CO1 + ammonia, N: -0.101; -0.141; 2.4
O=CC1CC(Cl)CO1 + hydrogen bromide, Br ⇌ O=CC1CC(Br)CO1 + hydrogen chloride, Cl: -0.076; -0.072; 1.2
O=CC1C=CCO1 + hydrogen bromide, Br ⇌ O=CC1CC(Br)CO1: -0.708; -0.215; 3.6
O=CC1CC(Cc2cccc([N+](=O)[O-])c2)CO1 + water, O ⇌ O=CC1CC(Cc2ccccc2)CO1 + nitric acid, O[N+](=O)[O-]: 1.309; 1.237; -20.9
ON=CC1CC(Cc2ccccc2)CO1 + water, O ⇌ O=CC1CC(Cc2ccccc2)CO1 + hydroxylamine, NO: 0.555; 0.506; -8.5
N#CC(O)C1CC(Cc2ccccc2)CO1 ⇌ O=CC1CC(Cc2ccccc2)CO1 + hydrogen cyanide, C#N: 0.722; 0.220; -3.7
O=CC1CC(Cc2ccccc2)C(Cl)O1 + hydrogen chloride, Cl ⇌ O=CC1CC(Cc2ccccc2)CO1 + chlorine, ClCl: 1.503; 1.474; -24.9
O=CC1CC(Cc2ccccc2[N+](=O)[O-])CO1 + water, O ⇌ O=CC1CC(Cc2ccccc2)CO1 + nitric acid, O[N+](=O)[O-]: 1.240; 1.157; -19.6
O=CC1CC(Cc2ccc(Cl)cc2)CO1 + hydrogen chloride, Cl ⇌ O=CC1CC(Cc2ccccc2)CO1 + chlorine, ClCl: 1.242; 1.224; -20.7
O=C(O)C1CC(Cc2ccccc2)CO1 + water, O ⇌ O=CC1CC(Cc2ccccc2)CO1 + hydrogen peroxide, OO: 3.856; 3.764; -63.6
OCC1CC(Cc2ccccc2)CO1 ⇌ O=CC1CC(Cc2ccccc2)CO1 + hydrogen, [H][H]: 0.880; 0.476; -8.1
N#CC(O)C1CC(Cl)CO1 ⇌ O=CC1CC(Cl)CO1 + hydrogen cyanide, C#N: 0.665; 0.183; -3.1
COC(O)C1CC(Cl)CO1 ⇌ O=CC1CC(Cl)CO1 + methanol, CO: 0.639; 0.066; -1.1
formaldehyde, C=O + CC1CC(Cl)CO1 ⇌ O=CC1CC(Cl)CO1 + methane, C: -0.348; -0.293; 4.9
CN=CC1CC(Cl)CO1 + water, O ⇌ O=CC1CC(Cl)CO1 + methylamine, CN: 0.231; 0.181; -3.1
O=CC1CC(O)CO1 + hydrogen chloride, Cl ⇌ O=CC1CC(Cl)CO1 + water, O: -0.158; -0.187; 3.2
O=CC1C=CCO1 + hydrogen chloride, Cl ⇌ O=CC1CC(Cl)CO1: -0.632; -0.144; 2.4
OC(O)C1CC(Cl)CO1 ⇌ O=CC1CC(Cl)CO1 + water, O: 0.440; -0.073; 1.2
O=CC1CC=CO1 + hydrogen chloride, Cl ⇌ O=CC1CC(Cl)CO1: -0.501; -0.027; 0.5